## Geometry, computed (gas phase, Å, at the energy minimum)

### C=C[C@@H](N)C(=O)NCC, C6H12N2O

Rotational constants (GHz): 3.732, 0.856, 0.757

21
C=C[C@@H](N)C(=O)NCC C6H12N2O
C 0.354 0.365 -0.168
C -1.144 0.697 -0.115
N 0.701 -0.799 0.412
H 2.766 0.559 1.566
H 2.320 -0.778 2.637
C -2.690 0.984 -2.078
H 3.839 -0.834 1.738
H -0.859 1.988 -1.861
H -3.412 0.283 -1.680
H -1.208 1.490 0.637
C 2.797 -0.521 1.692
H -2.813 -0.105 0.743
O 1.150 1.131 -0.689
C -1.562 1.283 -1.438
H -0.032 -1.291 0.896
H -2.145 -1.055 -0.391
H 2.118 -2.280 0.631
H 2.582 -0.932 -0.408
N -1.930 -0.428 0.374
H -2.923 1.441 -3.028
C 2.091 -1.196 0.527

### C=C[C@@H](N)C(=O)NCC(=O)OC, C7H12N2O3

Rotational constants (GHz): 2.020, 0.400, 0.369

24
C=C[C@@H](N)C(=O)NCC(=O)OC C7H12N2O3
O 1.985 -0.100 1.642
C 0.883 2.712 1.554
C -0.294 -1.850 -1.449
C 0.760 -1.299 -0.526
N 0.201 -0.236 0.257
H -1.705 0.737 2.208
H 1.138 -2.095 0.115
H 1.607 -0.962 -1.128
C 0.192 1.454 2.002
C 0.314 3.697 0.863
C -0.758 -3.471 -3.057
H -1.634 2.353 2.041
H -1.042 -2.742 -3.811
H 1.931 2.763 1.823
H 0.887 4.566 0.574
N -1.235 1.484 1.714
H -0.699 0.149 0.011
C 0.883 0.289 1.291
O -1.408 -1.407 -1.563
H -1.647 -3.805 -2.529
H -0.720 3.658 0.553
O 0.177 -2.893 -2.137
H -0.240 -4.308 -3.508
H 0.425 1.307 3.061

### C=C[C@@H](N)C(=O)NCC=O, C6H10N2O2

Rotational constants (GHz): 2.671, 0.686, 0.582

20
C=C[C@@H](N)C(=O)NCC=O C6H10N2O2
N -0.264 1.762 -0.200
H -0.362 2.724 0.092
H 2.420 0.432 1.536
C -2.338 -2.264 -1.427
C 1.918 1.152 0.903
O 0.682 -1.345 1.372
N -0.900 -0.811 -0.148
H -1.369 -0.067 -0.642
O -2.754 -1.313 -2.041
H 0.274 1.767 -1.058
H 3.685 2.149 0.366
C -1.323 -2.167 -0.328
C 2.612 2.089 0.262
C 0.423 0.986 0.821
H 0.001 1.274 1.789
H -0.476 -2.816 -0.568
C 0.093 -0.507 0.708
H -2.696 -3.284 -1.644
H 2.138 2.823 -0.376
H -1.764 -2.584 0.584

### C=C[C@@H](N)C(=O)NCCC(C)=O, C8H14N2O2

Rotational constants (GHz): 1.757, 0.563, 0.549

26
C=C[C@@H](N)C(=O)NCCC(C)=O C8H14N2O2
O -2.282 -0.320 0.433
H 1.187 -2.473 1.038
H -1.312 0.282 -1.771
H 1.015 -0.987 1.973
H 0.436 -1.137 -0.931
O 0.774 1.221 1.081
C -1.738 -0.699 1.451
H 1.660 0.453 -3.609
H -2.152 -0.597 3.551
C -1.837 0.061 2.742
C -0.866 -1.937 1.431
H -0.920 -2.469 2.381
C 0.642 0.592 0.043
H -0.141 2.213 -1.011
C 1.706 1.679 -1.893
H 2.272 2.399 -1.316
C 2.197 1.191 -3.030
H 3.160 1.513 -3.398
H -0.848 0.452 2.987
H -1.234 -2.587 0.637
N -0.389 0.424 -2.168
H -2.531 0.888 2.634
N 0.724 -0.757 -0.041
C 0.600 -1.563 1.149
C 0.383 1.294 -1.291
H -0.506 0.863 -3.072

### C=C[C@@H](N)C(=O)NCCl, C5H9ClN2O

Rotational constants (GHz): 2.562, 0.654, 0.639

18
C=C[C@@H](N)C(=O)NCCl C5H9ClN2O
O 0.879 -1.794 0.129
N -0.453 -0.604 1.533
H -0.252 -2.559 2.093
H 0.681 0.862 -3.713
H 1.692 0.868 0.200
C -0.945 -1.737 2.219
C 0.495 1.111 -2.679
H 1.489 -0.578 -1.928
H -0.862 0.308 1.663
C 0.938 0.324 -1.702
Cl -2.532 -2.305 1.566
N -0.226 1.628 0.114
H 0.189 2.541 -0.004
C 0.386 -0.737 0.469
H -1.123 -1.514 3.264
C 0.728 0.584 -0.233
H -1.026 1.585 -0.506
H -0.059 2.019 -2.485